**Reaction enthalpies from bond strengths, calculated (isolated molecules, 298.15 K, bond dissociation enthalpies in kcal/mol, from a machine-learned potential, ±0.5 kcal/mol)**

CN(C)c1[nH]ccc1N + chloromethane, CCl -> methane, C + CN(CCl)c1[nH]ccc1N
Broken: H-C in CN(C)c1[nH]ccc1N 91.0, C-Cl in chloromethane, CCl 83.6
Formed: H-C in methane, C 104.7, C-Cl in CN(CCl)c1[nH]ccc1N 81.1
ΔH = 174.6 - 185.8 = -11.2 kcal/mol

FC(F)C1=CC(S)C1 + hydrogen fluoride, F -> fluoroform, FC(F)F + SC1C=CC1
Broken: C-C in FC(F)C1=CC(S)C1 106.4, F-H in hydrogen fluoride, F 136.3
Formed: C-F in fluoroform, FC(F)F 127.5, C-H in SC1C=CC1 112.1
ΔH = 242.7 - 239.6 = 3.1 kcal/mol